## Molecules in contact (calculated, gas phase, best geometry found, against the relaxed molecules far apart, ±0.4 kJ/mol)

pair: energy gained on contact (kJ/mol) | closest contact
C with CC(N)=O: 6.8 | H···H 2.36 Å
C[C@@H](Cl)C(=O)O with N: 50.2 | H···N 1.75 Å
[SiH4] with C=CC=O: 10.2 | H···H 2.43 Å
[OH-] with CF: 56.5 | O···H 2.38 Å
COC/C=C/S with C#C: 15.2 | O···H 2.22 Å
CS with CC(N)=O: 26.3 | H···H 2.48 Å